**Isomers of C16H21N3O5 (calculated, gas phase, 298.15 K, ±0.3 kcal/mol)**

isomer: ΔH relative to the lowest isomer listed (kcal/mol)
CC(C)(C)C[C@H]1CN[C@H]1[C@@](C#N)(Oc1c[nH]c(C(=O)O)c1)C(=O)O: 2.6
CC(C)(C)C[C@H]1CN[C@H]1[C@](C#N)(Oc1c[nH]c(C(=O)O)c1)C(=O)O: 0.8
CC(C)(C)C[C@H]1CN[C@@H]1[C@@](C#N)(Oc1c[nH]c(C(=O)O)c1)C(=O)O: 0.3
CC(C)(C)C[C@H]1CN[C@@H]1[C@](C#N)(Oc1c[nH]c(C(=O)O)c1)C(=O)O: 0.0